# Bond strengths (calculated, isolated molecules, 298.15 K, ±0.6 kcal/mol)

## CC(C)c1ccc2ccc(C#N)cc2n1

bond,radicals formed,bond dissociation enthalpy (kcal/mol)
C-C,CC(C)c1ccc2cc[c]cc2n1 + [C]#N,133.3
C-H,CC(C)c1ccc2ccc(C#N)[c]c2n1 + [H],116.6
C-H,CC(C)c1ccc2c[c]c(C#N)cc2n1 + [H],114.9
C-H,CC(C)c1ccc2[c]cc(C#N)cc2n1 + [H],113.3
C-H,CC(C)c1[c]cc2ccc(C#N)cc2n1 + [H],112.7
C-H,CC(C)c1c[c]c2ccc(C#N)cc2n1 + [H],112.5
C-H,[CH2]C(C)c1ccc2ccc(C#N)cc2n1 + [H],101.8
C-C,C[CH]C + N#Cc1ccc2cc[c]nc2c1,97.8
C-H,C[C](C)c1ccc2ccc(C#N)cc2n1 + [H],85.7
C-C,[CH3] + C[CH]c1ccc2ccc(C#N)cc2n1,76.3

## CC(C)c1ccc2ccc(C#N)nc2c1

bond,radicals formed,bond dissociation enthalpy (kcal/mol)
C-C,CC(C)c1ccc2cc[c]nc2c1 + [C]#N,125.2
C-H,CC(C)c1[c]c2nc(C#N)ccc2cc1 + [H],115.2
C-H,CC(C)c1ccc2c[c]c(C#N)nc2c1 + [H],114.8
C-H,CC(C)c1ccc2[c]cc(C#N)nc2c1 + [H],113.1
C-H,CC(C)c1c[c]c2ccc(C#N)nc2c1 + [H],113.0
C-H,CC(C)c1[c]cc2ccc(C#N)nc2c1 + [H],112.4
C-C,C[CH]C + N#Cc1ccc2cc[c]cc2n1,102.0
C-H,[CH2]C(C)c1ccc2ccc(C#N)nc2c1 + [H],101.7
C-H,C[C](C)c1ccc2ccc(C#N)nc2c1 + [H],85.8
C-C,[CH3] + C[CH]c1ccc2ccc(C#N)nc2c1,76.2

## CC(C)c1ccc2ccc(C(=O)O)cc2n1

bond,radicals formed,bond dissociation enthalpy (kcal/mol)
C-H,CC(C)c1ccc2ccc(C(=O)O)[c]c2n1 + [H],115.9
C-H,CC(C)c1ccc2c[c]c(C(=O)O)cc2n1 + [H],114.7
C-H,CC(C)c1ccc2[c]cc(C(=O)O)cc2n1 + [H],113.1
C-H,CC(C)c1[c]cc2ccc(C(=O)O)cc2n1 + [H],112.6
C-H,CC(C)c1c[c]c2ccc(C(=O)O)cc2n1 + [H],112.4
O-H,CC(C)c1ccc2ccc(C([O])=O)cc2n1 + [H],109.6
C-O,CC(C)c1ccc2ccc([C]=O)cc2n1 + [OH],109.4
C-C,CC(C)c1ccc2cc[c]cc2n1 + O=[C]O,106.7
C-H,[CH2]C(C)c1ccc2ccc(C(=O)O)cc2n1 + [H],101.8
C-C,C[CH]C + O=C(O)c1ccc2cc[c]nc2c1,97.4
C-H,C[C](C)c1ccc2ccc(C(=O)O)cc2n1 + [H],85.8
C-C,[CH3] + C[CH]c1ccc2ccc(C(=O)O)cc2n1,76.3

## CC(C)c1ccc2ccc(C(C)C)nc2c1

bond,radicals formed,bond dissociation enthalpy (kcal/mol)
C-H,CC(C)c1[c]c2nc(C(C)C)ccc2cc1 + [H],114.6
C-H,CC(C)c1ccc2c[c]c(C(C)C)nc2c1 + [H],112.6
C-H,CC(C)c1c[c]c2ccc(C(C)C)nc2c1 + [H],112.5
C-H,CC(C)c1[c]cc2ccc(C(C)C)nc2c1 + [H],112.2
C-H,CC(C)c1ccc2[c]cc(C(C)C)nc2c1 + [H],112.1
C-H,[CH2]C(C)c1ccc2ccc(C(C)C)cc2n1 + [H],101.8
C-H,[CH2]C(C)c1ccc2ccc(C(C)C)nc2c1 + [H],101.6
C-C,C[CH]C + CC(C)c1ccc2cc[c]cc2n1,101.2
C-C,CC(C)c1ccc2cc[c]nc2c1 + C[CH]C,96.8
C-H,C[C](C)c1ccc2ccc(C(C)C)nc2c1 + [H],86.6
C-H,C[C](C)c1ccc2ccc(C(C)C)cc2n1 + [H],85.9
C-C,C[CH]c1ccc2ccc(C(C)C)cc2n1 + [CH3],76.4
C-C,[CH3] + C[CH]c1ccc2ccc(C(C)C)nc2c1,76.1

## CC(C)c1ccc2ccc(C(F)(F)F)cc2n1

bond,radicals formed,bond dissociation enthalpy (kcal/mol)
C-F,CC(C)c1ccc2ccc([C](F)F)cc2n1 + [F],118.2
C-H,CC(C)c1ccc2ccc(C(F)(F)F)[c]c2n1 + [H],116.4
C-H,CC(C)c1ccc2c[c]c(C(F)(F)F)cc2n1 + [H],114.5
C-H,CC(C)c1ccc2[c]cc(C(F)(F)F)cc2n1 + [H],113.3
C-H,CC(C)c1[c]cc2ccc(C(F)(F)F)cc2n1 + [H],112.7
C-H,CC(C)c1c[c]c2ccc(C(F)(F)F)cc2n1 + [H],112.5
C-C,CC(C)c1ccc2cc[c]cc2n1 + F[C](F)F,110.5
C-H,[CH2]C(C)c1ccc2ccc(C(F)(F)F)cc2n1 + [H],102.3
C-C,C[CH]C + FC(F)(F)c1ccc2cc[c]nc2c1,97.6
C-H,C[C](C)c1ccc2ccc(C(F)(F)F)cc2n1 + [H],85.9
C-C,[CH3] + C[CH]c1ccc2ccc(C(F)(F)F)cc2n1,76.3

## CC(C)c1ccc2ccc(C(N)=O)cc2n1

bond,radicals formed,bond dissociation enthalpy (kcal/mol)
C-H,CC(C)c1ccc2[c]cc(C(N)=O)cc2n1 + [H],112.9
C-H,CC(C)c1ccc2ccc(C(N)=O)[c]c2n1 + [H],112.9
C-H,CC(C)c1[c]cc2ccc(C(N)=O)cc2n1 + [H],112.6
C-H,CC(C)c1c[c]c2ccc(C(N)=O)cc2n1 + [H],112.4
C-H,CC(C)c1ccc2c[c]c(C(N)=O)cc2n1 + [H],112.2
N-H,CC(C)c1ccc2ccc(C([NH])=O)cc2n1 + [H],110.8
C-H,[CH2]C(C)c1ccc2ccc(C(N)=O)cc2n1 + [H],101.8
C-C,CC(C)c1ccc2cc[c]cc2n1 + N[C]=O,100.9
C-N,CC(C)c1ccc2ccc([C]=O)cc2n1 + [NH2],98.4
C-C,C[CH]C + NC(=O)c1ccc2cc[c]nc2c1,97.3
C-H,C[C](C)c1ccc2ccc(C(N)=O)cc2n1 + [H],86.3
C-C,[CH3] + C[CH]c1ccc2ccc(C(N)=O)cc2n1,76.3